**Enthalpies of homolysis of CCC#CCC=O, calculated (gas phase, 298.15 K, ±0.4 kcal/mol)**

{"bond": "C-C", "radicals_formed": "ethyl radical, [CH2]C + [C]#CCC=O", "enthalpy_of_homolysis_kcal_per_mol": 124.8}
{"bond": "C-C", "radicals_formed": "[C]#CCC + [CH2]C=O", "enthalpy_of_homolysis_kcal_per_mol": 116.2}
{"bond": "C-H", "radicals_formed": "[CH2]CC#CCC=O + hydrogen atom, [H]", "enthalpy_of_homolysis_kcal_per_mol": 102.4}
{"bond": "C-H", "radicals_formed": "CCC#CC[C]=O + hydrogen atom, [H]", "enthalpy_of_homolysis_kcal_per_mol": 90.0}
{"bond": "C-H", "radicals_formed": "C[CH]C#CCC=O + hydrogen atom, [H]", "enthalpy_of_homolysis_kcal_per_mol": 88.7}
{"bond": "C-H", "radicals_formed": "CCC#C[CH]C=O + hydrogen atom, [H]", "enthalpy_of_homolysis_kcal_per_mol": 81.7}
{"bond": "C-C", "radicals_formed": "methyl radical, [CH3] + [CH2]C#CCC=O", "enthalpy_of_homolysis_kcal_per_mol": 78.9}
{"bond": "C-C", "radicals_formed": "[CH2]C#CCC + formyl radical, [CH]=O", "enthalpy_of_homolysis_kcal_per_mol": 71.0}